Conformers, calculated (isolated molecules, atoms numbered as in the SMILES, hydrogens last, from a machine-learned potential, ±0.4 kJ/mol)

C=CN1CC[C@@H](C(F)F)C1:

conformer: shape | energy above the lowest (kJ/mol)
1: C1-C2-N3-C4 146°; C5-C6-C7-F8 -177° | 0.0
2: C1-C2-N3-C4 -12°; C5-C6-C7-F8 179° | 0.2
3: C1-C2-N3-C4 -12°; C5-C6-C7-F8 -64° | 2.6
4: C1-C2-N3-C4 157°; C5-C6-C7-F8 -179° | 2.6
5: C1-C2-N3-C4 13°; C5-C6-C7-F8 57° | 5.0

C=CN1CC[C@@H]([P@@](C)CO)[C@H](S)C1:

1: C1-C2-N3-C4 -7°; C5-C6-P7-C8 -144°; C6-P7-C9-O10 -50°; P7-C9-O10-H27 -173°; C6-C11-S12-H29 -60° | 0.0
2: C1-C2-N3-C4 8°; C5-C6-P7-C8 -165°; C6-P7-C9-O10 -45°; P7-C9-O10-H27 -176°; C6-C11-S12-H29 -82° | 1.5
3: C1-C2-N3-C4 8°; C5-C6-P7-C8 -163°; C6-P7-C9-O10 89°; P7-C9-O10-H27 52°; C6-C11-S12-H29 -82° | 1.8
4: C1-C2-N3-C4 142°; C5-C6-P7-C8 -139°; C6-P7-C9-O10 -52°; P7-C9-O10-H27 -172°; C6-C11-S12-H29 76° | 3.5
5: C1-C2-N3-C4 142°; C5-C6-P7-C8 -71°; C6-P7-C9-O10 69°; P7-C9-O10-H27 59°; C6-C11-S12-H29 54° | 5.5

C=CN1CC[C@@H]([P@](C)CO)[C@@H](S)C1:

1: C1-C2-N3-C4 -7°; C5-C6-P7-C8 -80°; C6-P7-C9-O10 -82°; P7-C9-O10-H27 -45°; C6-C11-S12-H29 78° | 0.0
2: C1-C2-N3-C4 -8°; C5-C6-P7-C8 22°; C6-P7-C9-O10 54°; P7-C9-O10-H27 68°; C6-C11-S12-H29 82° | 1.6
3: C1-C2-N3-C4 143°; C5-C6-P7-C8 -172°; C6-P7-C9-O10 -66°; P7-C9-O10-H27 85°; C6-C11-S12-H29 87° | 7.7
4: C1-C2-N3-C4 7°; C5-C6-P7-C8 -36°; C6-P7-C9-O10 175°; P7-C9-O10-H27 61°; C6-C11-S12-H29 70° | 8.3
5: C1-C2-N3-C4 142°; C5-C6-P7-C8 23°; C6-P7-C9-O10 177°; P7-C9-O10-H27 56°; C6-C11-S12-H29 -83° | 8.5

C=CN1CC[C@@H]([P@](C)CO)[C@H](S)C1:

1: C1-C2-N3-C4 -8°; C5-C6-P7-C8 -37°; C6-P7-C9-O10 176°; P7-C9-O10-H27 62°; C6-C11-S12-H29 75° | 0.0
2: C1-C2-N3-C4 11°; C5-C6-P7-C8 68°; C6-P7-C9-O10 -66°; P7-C9-O10-H27 -56°; C6-C11-S12-H29 -173° | 0.9
3: C1-C2-N3-C4 -8°; C5-C6-P7-C8 -159°; C6-P7-C9-O10 -70°; P7-C9-O10-H27 -56°; C6-C11-S12-H29 -177° | 3.1
4: C1-C2-N3-C4 10°; C5-C6-P7-C8 -75°; C6-P7-C9-O10 52°; P7-C9-O10-H27 -87°; C6-C11-S12-H29 160° | 3.2
5: C1-C2-N3-C4 154°; C5-C6-P7-C8 -77°; C6-P7-C9-O10 52°; P7-C9-O10-H27 -83°; C6-C11-S12-H29 -67° | 5.8